## Calculated conformers (gas phase, atoms numbered as in the SMILES, hydrogens last, ±0.004 eV)

### CC(C)[C@@H]1C[C@H]2CCS[C@@H]3CCCS[C@]23S1

conformer  shape             energy above the lowest (eV)
1          C1-C2-C4-C5 177°  0.000
2          C1-C2-C4-C5 57°   0.035
3          C1-C2-C4-C5 -72°  0.044
4          C1-C2-C4-C5 57°   0.115
5          C1-C2-C4-C5 -60°  0.130

### CC(C)[C@@H]1C[C@@H]2OCCCC[C@@]23CC[C@@]3(N)C1

conformer  shape                                                                                                                                                         energy above the lowest (eV)
1          C1-C2-C4-C5 68°; C14-C15-N16-H41 -55°                                                                                                                         0.000
2          C1-C2-C4-C5 -71°; C14-C15-N16-H41 -55°                                                                                                                        0.002
3          C1-C2-C4-C5 -70°; C14-C15-N16-H41 -176°                                                                                                                       0.040
4          C1-C2-C4-C5 66°; C14-C15-N16-H41 84°                                                                                                                          0.048
5          C1-C2-C4-C5 -74°; C14-C15-N16-H41 70°; C2 on C4 equatorial; O7 on C6 equatorial; C11 on C12 axial; C13 on C12 axial; C14 on C15 axial; N16 on C15 equatorial  0.065

### CC(C)[C@@H]1C[C@@H]2OCCCC[C@@]23CC[C@]3(N)C1

conformer  shape                                                                                                                                                                energy above the lowest (eV)
1          C1-C2-C4-C5 -56°; C14-C15-N16-H41 -66°                                                                                                                               0.000
2          C1-C2-C4-C5 72°; C14-C15-N16-H41 176°; C2 on C4 equatorial; O7 on C6 equatorial; C11 on C12 axial; C13 on C12 equatorial; C14 on C15 equatorial; N16 on C15 axial    0.024
3          C1-C2-C4-C5 64°; C14-C15-N16-H41 -66°; C2 on C4 equatorial; O7 on C6 equatorial; C11 on C12 axial; C13 on C12 equatorial; C14 on C15 equatorial; N16 on C15 axial    0.029
4          C1-C2-C4-C5 -178°; C14-C15-N16-H41 -87°; C2 on C4 equatorial; O7 on C6 equatorial; C11 on C12 axial; C13 on C12 equatorial; C14 on C15 equatorial; N16 on C15 axial  0.038

### CC(C)[C@@H]1C[C@H]2OCCCC[C@@]23CC[C@@]3(N)C1

conformer  shape                                    energy above the lowest (eV)
1          C1-C2-C4-C5 -60°; C14-C15-N16-H41 -36°   0.000
2          C1-C2-C4-C5 67°; C14-C15-N16-H41 -178°   0.010
3          C1-C2-C4-C5 -58°; C14-C15-N16-H41 -37°   0.032
4          C1-C2-C4-C5 -71°; C14-C15-N16-H41 -173°  0.036
5          C1-C2-C4-C5 173°; C14-C15-N16-H41 -173°  0.048

### CC(C)[C@@H]1CC[C@@H](/C(=N/OCN)S(N)(=O)=O)[C@H](Cl)C1

conformer  shape                                                                                                                                                                                                  energy above the lowest (eV)
1          C1-C2-C4-C5 -57°; C6-C7-C8-N9 -116°; C8-N9-O10-C11 179°; N9-O10-C11-N12 -70°; O10-C11-N12-H35 63°; C2 on C4 equatorial; C8 on C7 equatorial; Cl18 on C17 equatorial; hydrogen bond N14-H···O10 2.21 Å  0.000
2          C1-C2-C4-C5 -58°; C6-C7-C8-N9 94°; C8-N9-O10-C11 173°; N9-O10-C11-N12 -71°; O10-C11-N12-H35 -56°; C2 on C4 equatorial; C8 on C7 equatorial; Cl18 on C17 equatorial                                     0.108
3          C1-C2-C4-C5 -180°; C6-C7-C8-N9 96°; C8-N9-O10-C11 180°; N9-O10-C11-N12 -178°; O10-C11-N12-H35 60°; C2 on C4 equatorial; C8 on C7 equatorial; Cl18 on C17 equatorial                                    0.170
4          C1-C2-C4-C5 -166°; C6-C7-C8-N9 91°; C8-N9-O10-C11 -170°; N9-O10-C11-N12 -177°; O10-C11-N12-H35 -62°; C2 on C4 equatorial; C8 on C7 equatorial; Cl18 on C17 equatorial                                  0.183

### CC(C)[C@@H]1CC[C@@H](/C(=N\OCN)S(N)(=O)=O)[C@@H](Cl)C1

conformer  shape                                                                                                                                                           energy above the lowest (eV)
1          C1-C2-C4-C5 -69°; C6-C7-C8-N9 34°; C8-N9-O10-C11 -179°; N9-O10-C11-N12 72°; O10-C11-N12-H35 58°; C2 on C4 equatorial; C8 on C7 equatorial; Cl18 on C17 axial    0.000
2          C1-C2-C4-C5 -56°; C6-C7-C8-N9 34°; C8-N9-O10-C11 176°; N9-O10-C11-N12 -179°; O10-C11-N12-H35 -62°; C2 on C4 equatorial; C8 on C7 equatorial; Cl18 on C17 axial  0.025
3          C1-C2-C4-C5 57°; C6-C7-C8-N9 35°; C8-N9-O10-C11 174°; N9-O10-C11-N12 178°; O10-C11-N12-H35 61°; C2 on C4 equatorial; C8 on C7 equatorial; Cl18 on C17 axial     0.028
4          C1-C2-C4-C5 -58°; C6-C7-C8-N9 34°; C8-N9-O10-C11 171°; N9-O10-C11-N12 -70°; O10-C11-N12-H35 -56°; C2 on C4 equatorial; C8 on C7 equatorial; Cl18 on C17 axial   0.068
5          C1-C2-C4-C5 59°; C6-C7-C8-N9 -148°; C8-N9-O10-C11 175°; N9-O10-C11-N12 -67°; O10-C11-N12-H35 -59°; C2 on C4 equatorial; C8 on C7 equatorial; Cl18 on C17 axial  0.120